Bond lengths and angles (computed, gas phase, atoms numbered as in the SMILES, hydrogens last)

**N#Cc1ccc(C=C=CN)cc1**

| bond | length (Å) |
| --- | --- |
| N1#C2 | 1.158 |
| C2-C3 | 1.433 |
| C3:C4 | 1.394 |
| C4:C5 | 1.387 |
| C5:C6 | 1.396 |
| C6-C7 | 1.472 |
| C7=C8 | 1.315 |
| C8=C9 | 1.312 |
| C9-N10 | 1.403 |
| C6:C11 | 1.399 |
| C11:C12 | 1.383 |
| C12:C3 | 1.399 |

| angle | value (degrees) |
| --- | --- |
| N1-C2-C3 | 179.9 |
| C2-C3-C4 | 120.0 |
| C2-C3-C12 | 120.0 |
| C4-C3-C12 | 120.0 |
| C3-C4-C5 | 119.6 |
| C4-C5-C6 | 120.9 |
| C5-C6-C7 | 119.4 |
| C5-C6-C11 | 118.9 |
| C7-C6-C11 | 121.7 |
| C6-C7-C8 | 124.6 |
| C7-C8-C9 | 176.8 |
| C8-C9-N10 | 126.0 |
| C6-C11-C12 | 120.7 |
| C11-C12-C3 | 119.9 |

**CN(C)[C@H]1C(=O)NC(=O)[C@H]1S(C)(=O)=O**

| bond | length (Å) |
| --- | --- |
| C1-N2 | 1.457 |
| N2-C3 | 1.456 |
| N2-C4 | 1.450 |
| C4-C5 | 1.536 |
| C5=O6 | 1.203 |
| C5-N7 | 1.389 |
| N7-C8 | 1.381 |
| C8=O9 | 1.203 |
| C8-C10 | 1.524 |
| C10-S11 | 1.800 |
| S11-C12 | 1.764 |
| S11=O13 | 1.431 |
| S11=O14 | 1.430 |
| C10-C4 | 1.540 |

| angle | value (degrees) |
| --- | --- |
| C1-N2-C3 | 110.9 |
| C1-N2-C4 | 114.8 |
| C3-N2-C4 | 111.8 |
| N2-C4-C5 | 111.7 |
| N2-C4-C10 | 114.9 |
| C5-C4-C10 | 102.3 |
| C4-C5-O6 | 127.5 |
| C4-C5-N7 | 107.4 |
| O6-C5-N7 | 125.0 |
| C5-N7-C8 | 114.8 |
| N7-C8-O9 | 125.6 |
| N7-C8-C10 | 106.0 |
| O9-C8-C10 | 128.3 |
| C8-C10-S11 | 116.2 |